Calculated hydrolysis of the C(=O)-N bond with O by substituent (gas phase, 298.15 K, from a machine-learned potential, ±4 kJ/mol)

substituent: molecule; product; reaction enthalpy (kJ/mol)
acetoxy: CC(=O)OC(C=O)NC(=O)c1ccccc1; CC(=O)OC(N)C=O + O=C(O)c1ccccc1; 12.0
isopropyl: CC(C)C(C=O)NC(=O)c1ccccc1; CC(C)C(N)C=O + O=C(O)c1ccccc1; 26.7
phenyl: O=CC(NC(=O)c1ccccc1)c1ccccc1; NC(C=O)c1ccccc1 + O=C(O)c1ccccc1; 23.2
carboxy: O=CC(NC(=O)c1ccccc1)C(=O)O; NC(C=O)C(=O)O + O=C(O)c1ccccc1; 17.8
ethynyl: C#CC(C=O)NC(=O)c1ccccc1; C#CC(N)C=O + O=C(O)c1ccccc1; 17.5
dimethylamino: CN(C)C(C=O)NC(=O)c1ccccc1; CN(C)C(N)C=O + O=C(O)c1ccccc1; 24.2
methylthio: CSC(C=O)NC(=O)c1ccccc1; CSC(N)C=O + O=C(O)c1ccccc1; 20.2
trifluoromethyl: O=CC(NC(=O)c1ccccc1)C(F)(F)F; NC(C=O)C(F)(F)F + O=C(O)c1ccccc1; 15.9
fluoro: O=CC(F)NC(=O)c1ccccc1; NC(F)C=O + O=C(O)c1ccccc1; 7.1
cyclopropyl: O=CC(NC(=O)c1ccccc1)C1CC1; NC(C=O)C1CC1 + O=C(O)c1ccccc1; 28.0
nitro: O=CC(NC(=O)c1ccccc1)[N+](=O)[O-]; NC(C=O)[N+](=O)[O-] + O=C(O)c1ccccc1; 15.2
acetyl: CC(=O)C(C=O)NC(=O)c1ccccc1; CC(=O)C(N)C=O + O=C(O)c1ccccc1; 25.8